## Acidities, computed (isolated molecules, 298.15 K, machine-learned potential, ±0.6 kcal/mol)

### CC(C)(C)CC=CC(=O)CC(=O)O

ion formed: atom | deprotonation enthalpy (kcal/mol)
CC(C)(C)CC=CC(=O)[CH-]C(=O)O: C | 328.0
CC(C)(C)CC=CC(=O)CC(=O)[O-]: O | 333.4

### CC(C)(C)CC=CC(=O)CC(C)(C)C

CC(C)(C)[CH-]C(=O)C=CCC(C)(C)C: C | 358.7

### CC(C)(C)CC=CC(=O)CCN

CC(C)(C)CC=CC(=O)[CH-]CN: C | 357.7
CC(C)(C)CC=CC(=O)CC[NH-]: N | 387.5

### CC(C)(C)CC=CC(=O)CCO

CC(C)(C)CC=CC(=O)[CH-]CO: C | 353.7
CC(C)(C)CC=CC(=O)CC[O-]: O | 362.3